One bond to hydrogen stretched or pressed: calculated positions (Å) and forces (kcal/mol/Å, ±0.2); atoms in the order of the SMILES, hydrogens last

molecule,bond,relaxed length (Å),length (Å),"force on H, away from its neighbour (kcal/mol/Å)",energy above the relaxed shape (kcal/mol)
CCC(=O)CCC(=O)B(O)O,C1–H13,1.088,1.307,-91.7,12.3
NCC(=O)C(=O)c1ccc(C(F)(F)F)cc1,C2–H20,1.094,1.204,-59.3,3.6
CP(C)[C@@H]1C=C(C(C)(C)C)C1,C8–H22,1.090,1.308,-90.4,12.0
C=CO[C@@H](/C=C/NC(C)=O)CO,C11–H24,1.092,1.310,-87.9,11.8
CC(C)CC(=N)OC(F)(F)F,C1–H14,1.089,0.959,147.2,8.5
C#CCCOC(=O)/C=C\[N+](=O)[O-],C1–H13,1.060,1.273,-110.4,14.2
C=C(C)[C@@H](Cl)CC#CC,C1–H10,1.080,1.405,-109.9,24.0

**CCC(=O)CCC(=O)B(O)O**

atom,x (Å),y (Å),z (Å),Fx (kcal/mol/Å),Fy (kcal/mol/Å),Fz (kcal/mol/Å)
C1,-2.842,1.714,-0.290,-52.0,53.6,21.5
C2,-1.790,1.552,0.790,-3.5,3.2,1.9
C3,-0.746,0.513,0.459,-0.1,-0.2,-0.5
O4,-0.824,-0.190,-0.527,-0.3,-0.2,-0.6
C5,0.424,0.393,1.410,0.1,-0.3,0.2
C6,1.285,-0.810,1.063,-0.5,0.4,-0.4
C7,1.850,-0.672,-0.333,0.6,0.3,-0.8
O8,2.368,0.380,-0.690,-0.6,-0.7,0.4
B9,1.790,-1.864,-1.404,-0.1,0.6,-0.1
O10,2.207,-1.597,-2.662,-0.2,-0.9,0.4
O11,1.353,-3.090,-1.031,-0.1,-0.7,-0.5
H12,-3.357,0.774,-0.473,-3.5,2.6,1.5
H13,-3.726,2.612,0.056,62.0,-63.0,-24.6
H14,-2.386,2.023,-1.228,-2.9,3.6,0.9
H15,-1.270,2.492,0.989,0.0,0.2,0.2
H16,-2.242,1.260,1.743,0.3,0.2,-0.2
H17,1.008,1.312,1.325,0.2,0.3,0.0
H18,0.054,0.348,2.436,-0.1,0.1,0.0
H19,0.715,-1.734,1.135,-0.1,-0.2,0.0
H20,2.128,-0.878,1.754,0.2,0.0,0.3
H21,2.495,-0.679,-2.706,0.3,0.8,-0.1
H22,1.356,-3.714,-1.760,0.0,0.3,0.5

**NCC(=O)C(=O)c1ccc(C(F)(F)F)cc1**

atom,x (Å),y (Å),z (Å),Fx (kcal/mol/Å),Fy (kcal/mol/Å),Fz (kcal/mol/Å)
N1,0.211,2.751,3.995,-2.3,0.4,-2.1
C2,-0.496,1.698,3.306,-42.2,20.3,-21.7
C3,0.291,0.996,2.218,-2.9,1.2,-1.1
O4,1.424,1.293,1.919,0.4,0.4,0.4
C5,-0.414,-0.190,1.546,-0.1,-0.2,0.2
O6,-1.132,-0.876,2.245,0.0,-0.2,0.1
C7,-0.185,-0.492,0.108,0.2,0.5,0.5
C8,-0.706,-1.690,-0.391,-0.6,-0.6,1.1
C9,-0.552,-2.013,-1.725,-0.5,-1.1,-0.7
C10,0.118,-1.132,-2.573,0.5,0.4,-0.5
C11,0.246,-1.492,-4.026,-0.3,0.3,0.4
F12,-0.941,-1.433,-4.644,-0.1,0.1,-0.2
F13,0.701,-2.740,-4.182,0.3,-0.4,0.0
F14,1.075,-0.678,-4.680,0.0,0.0,0.0
C15,0.633,0.063,-2.091,0.0,-0.1,-0.8
C16,0.486,0.382,-0.746,0.3,0.7,0.4
H17,1.004,2.365,4.491,0.0,-0.8,0.3
H18,0.599,3.404,3.327,-0.2,-0.3,0.1
H19,-0.838,0.941,4.010,-2.2,0.8,-0.8
H20,-1.497,2.134,2.798,49.3,-22.1,24.5
H21,-1.229,-2.351,0.286,0.4,0.5,-0.5
H22,-0.945,-2.942,-2.115,0.2,0.5,0.2
H23,1.152,0.736,-2.756,-0.1,-0.1,0.1
H24,0.904,1.303,-0.368,-0.2,-0.5,-0.1

**CP(C)[C@@H]1C=C(C(C)(C)C)C1**

atom,x (Å),y (Å),z (Å),Fx (kcal/mol/Å),Fy (kcal/mol/Å),Fz (kcal/mol/Å)
C1,-0.843,-2.424,-1.154,0.0,-0.8,-0.3
P2,0.530,-2.992,-0.072,0.1,0.1,0.1
C3,-0.467,-3.685,1.308,-0.7,-0.7,-0.4
C4,1.035,-1.401,0.712,-0.6,0.5,-0.2
C5,-0.014,-0.373,1.084,-0.4,-0.7,0.5
C6,0.433,0.551,0.217,1.2,-0.6,-0.5
C7,0.005,1.928,-0.177,4.5,-1.7,-3.6
C8,1.159,2.905,0.069,60.4,-21.3,-40.1
C9,-1.212,2.345,0.642,0.7,1.6,0.6
C10,-0.347,1.930,-1.667,-0.1,-0.4,-0.3
C11,1.577,-0.317,-0.280,-0.2,0.6,-0.1
H12,-1.312,-3.302,-1.599,0.1,0.3,0.1
H13,-1.595,-1.854,-0.610,-0.2,0.2,0.3
H14,-0.453,-1.811,-1.965,0.1,0.2,-0.1
H15,0.190,-3.968,2.130,0.0,0.1,-0.1
H16,-1.208,-2.971,1.673,0.0,-0.1,0.0
H17,-0.983,-4.583,0.967,0.5,0.6,0.3
H18,1.742,-1.647,1.508,0.2,0.0,0.2
H19,-0.835,-0.393,1.788,0.2,0.0,0.0
H20,1.428,2.928,1.125,4.0,-1.5,-2.0
H21,0.870,3.912,-0.234,3.6,-0.7,-3.0
H22,2.218,2.561,-0.617,-72.9,24.4,47.6
H23,-1.528,3.351,0.365,-0.2,-0.1,0.1
H24,-0.984,2.341,1.708,-0.2,0.0,0.0
H25,-2.047,1.666,0.468,0.5,0.0,-0.1
H26,-1.167,1.242,-1.872,-0.3,0.1,0.1
H27,-0.649,2.930,-1.983,0.0,0.0,0.0
H28,0.510,1.629,-2.271,-0.2,0.2,0.5
H29,1.541,-0.599,-1.334,0.0,0.1,0.2
H30,2.578,0.046,-0.045,-0.3,-0.2,-0.1

**C=CO[C@@H](/C=C/NC(C)=O)CO**

atom,x (Å),y (Å),z (Å),Fx (kcal/mol/Å),Fy (kcal/mol/Å),Fz (kcal/mol/Å)
C1,2.385,3.143,-0.502,1.1,0.5,1.0
C2,1.327,3.152,0.311,0.6,0.1,-0.3
O3,0.277,2.294,0.354,-0.5,-0.6,-0.1
C4,0.264,1.207,-0.589,3.4,5.6,-1.2
C5,-0.585,0.131,-0.007,-0.2,-0.2,-1.0
C6,-0.084,-1.069,0.287,-0.5,0.1,-0.2
N7,-0.835,-2.117,0.810,0.8,0.0,-0.1
C8,-0.294,-3.354,1.062,0.4,-0.2,0.2
C9,-1.242,-4.355,1.671,-0.1,0.2,0.0
O10,0.868,-3.613,0.827,-0.3,0.2,0.0
C11,-0.284,1.729,-1.911,39.3,55.0,-26.5
O12,-1.600,2.225,-1.765,7.9,-1.0,-2.0
H13,3.134,3.906,-0.363,-0.3,-0.3,0.1
H14,2.542,2.420,-1.286,-0.1,0.0,0.0
H15,1.215,3.907,1.075,-0.1,0.2,0.2
H16,1.282,0.834,-0.726,-0.3,0.0,-0.3
H17,-1.632,0.360,0.148,-0.4,0.0,0.1
H18,0.954,-1.327,0.137,0.1,-0.1,0.0
H19,-1.805,-1.962,1.014,-0.5,0.1,-0.2
H20,-0.994,-4.468,2.724,-0.1,0.1,0.1
H21,-1.090,-5.315,1.187,0.1,-0.3,-0.2
H22,-2.286,-4.062,1.582,0.0,0.0,0.1
H23,-0.333,0.910,-2.628,2.0,3.7,-1.7
H24,0.512,2.654,-2.387,-52.8,-63.0,31.2
H25,-1.564,2.924,-1.108,0.3,-0.1,0.5

**CC(C)CC(=N)OC(F)(F)F**

atom,x (Å),y (Å),z (Å),Fx (kcal/mol/Å),Fy (kcal/mol/Å),Fz (kcal/mol/Å)
C1,-1.491,-1.018,-0.501,-74.6,81.7,-85.9
C2,-1.054,0.437,-0.399,-1.6,1.4,-2.0
C3,-1.891,1.323,-1.312,-0.2,0.6,0.5
C4,0.428,0.592,-0.757,0.2,-0.1,-0.2
C5,1.331,-0.213,0.124,0.2,-0.1,0.4
N6,2.082,-1.186,-0.145,-0.1,-0.1,0.2
O7,1.232,0.263,1.421,0.0,-0.2,-0.6
C8,1.924,-0.350,2.421,1.0,-0.4,-0.2
F9,1.632,0.311,3.532,-0.2,0.1,0.4
F10,1.563,-1.614,2.586,0.0,0.3,-0.1
F11,3.234,-0.300,2.244,-0.7,0.1,0.2
H12,-1.358,-1.385,-1.522,-1.5,1.5,-1.0
H13,-2.545,-1.123,-0.244,-0.4,1.5,-1.8
H14,-0.986,-1.585,0.085,77.8,-86.4,90.3
H15,-1.185,0.772,0.632,0.0,-0.1,0.0
H16,-2.949,1.247,-1.061,0.5,0.0,-0.1
H17,-1.772,1.019,-2.354,0.0,-0.1,0.1
H18,-1.597,2.369,-1.230,-0.1,0.1,0.0
H19,0.592,0.276,-1.788,0.0,0.1,0.1
H20,0.716,1.642,-0.676,-0.1,0.0,0.1
H21,2.026,-1.399,-1.135,-0.1,0.0,-0.2

**C#CCCOC(=O)/C=C\[N+](=O)[O-]**

atom,x (Å),y (Å),z (Å),Fx (kcal/mol/Å),Fy (kcal/mol/Å),Fz (kcal/mol/Å)
C1,2.352,2.543,2.689,69.6,64.4,60.6
C2,1.590,1.865,2.047,-1.2,-0.8,-0.8
C3,0.707,1.018,1.251,0.2,-0.6,-0.6
C4,1.529,0.061,0.399,-0.1,0.7,0.3
O5,0.664,-0.866,-0.285,0.1,0.1,-0.5
C6,0.074,-0.391,-1.382,-0.4,-1.0,0.5
O7,0.274,0.681,-1.883,0.2,0.6,-0.3
C8,-0.818,-1.417,-2.006,0.2,0.4,0.4
C9,-2.059,-1.707,-1.642,-0.1,-0.2,-0.6
N10,-2.705,-1.061,-0.510,-0.1,-0.8,-0.7
O11,-2.133,-0.129,0.036,0.1,0.7,0.7
O12,-3.795,-1.512,-0.189,-0.1,0.1,0.1
H13,3.137,3.273,3.375,-68.1,-63.3,-59.6
H14,0.078,1.632,0.608,0.0,-0.1,-0.2
H15,0.049,0.444,1.903,-0.2,-0.1,0.3
H16,2.127,0.604,-0.329,-0.1,-0.1,0.1
H17,2.169,-0.561,1.018,-0.1,0.0,0.0
H18,-0.410,-1.929,-2.866,0.0,-0.2,-0.2
H19,-2.699,-2.427,-2.122,0.1,0.2,0.3

**C=C(C)[C@@H](Cl)CC#CC**

atom,x (Å),y (Å),z (Å),Fx (kcal/mol/Å),Fy (kcal/mol/Å),Fz (kcal/mol/Å)
C1,0.810,-2.162,-0.164,30.7,-39.1,-79.5
C2,1.219,-0.935,0.161,4.4,-3.6,-9.8
C3,2.150,-0.132,-0.695,0.4,1.3,0.4
C4,0.720,-0.304,1.427,-0.8,-1.5,0.7
Cl5,2.085,-0.150,2.601,-0.1,-0.1,-0.1
C6,0.116,1.089,1.242,0.1,-0.3,-0.1
C7,-1.026,1.047,0.333,-0.7,0.1,-0.5
C8,-1.961,0.966,-0.425,0.4,0.0,0.2
C9,-3.089,0.875,-1.347,0.2,-0.3,-0.7
H10,1.248,-2.783,-1.346,-34.3,48.4,92.5
H11,0.130,-2.714,0.470,0.5,-4.8,-4.6
H12,1.635,0.729,-1.124,-0.1,0.0,0.1
H13,2.989,0.241,-0.108,0.0,0.2,0.1
H14,2.538,-0.737,-1.510,-0.6,-0.4,0.3
H15,-0.001,-0.959,1.908,-0.2,0.1,0.3
H16,0.881,1.766,0.860,0.0,-0.1,0.1
H17,-0.187,1.468,2.218,0.1,-0.2,-0.2
H18,-4.002,0.610,-0.817,-0.1,0.0,0.2
H19,-3.252,1.825,-1.852,0.1,-0.1,0.1
H20,-2.903,0.115,-2.104,0.0,0.3,0.4